Deprotonation enthalpies, computed (gas phase, 298.15 K, ±2 kJ/mol)

CC(=O)NCC(F)(F)F:

ion formed: atom | deprotonation enthalpy (kJ/mol)
CC(=O)[N-]CC(F)(F)F: N | 1457.8
[CH2-]C(=O)NCC(F)(F)F: C | 1539.7

CC(=O)NCC1CC1:

CC(=O)[N-]CC1CC1: N | 1502.0
[CH2-]C(=O)NCC1CC1: C | 1579.2